Calculated geometry and vibrations (gas phase, Å, at the energy minimum):

**C=C(C)BCCl, C4H8BCl**

Vibrational wavenumbers, cm⁻¹: 63, 83, 161, 185, 217, 398, 416, 450, 676, 701, 735, 845, 874, 982, 985, 1017, 1035, 1065, 1093, 1169, 1229, 1347, 1413, 1444, 1482, 1492, 1505, 1649, 2629, 3029, 3093, 3108, 3114, 3122, 3180, 3218
Zero-point energy: 294 kJ/mol
Entropy at 298.15 K (vibrations below 60 cm^-1 counted as 60): 364.5 J/(mol K)
Rotational constants (GHz): 5.281, 1.524, 1.424

14
C=C(C)BCCl
H -0.477 -0.164 -2.821
H 1.482 0.871 2.448
Cl -0.848 1.260 2.295
C -0.073 -0.018 -0.735
H 1.090 1.911 0.017
C 0.702 0.430 1.839
H -1.535 -1.151 0.356
H 0.570 -0.620 2.077
B 0.629 0.858 0.329
C -0.738 -1.318 -0.371
C -0.039 0.408 -2.010
H 0.432 1.347 -2.267
H -1.167 -1.808 -1.244
H -0.028 -2.006 0.088

**NCc1ccccc1Cl, C7H8ClN**

Vibrational wavenumbers, cm⁻¹: 92, 125, 186, 235, 298, 340, 372, 444, 470, 528, 600, 689, 742, 766, 810, 877, 891, 917, 964, 999, 1055, 1074, 1103, 1135, 1174, 1176, 1229, 1302, 1321, 1377, 1397, 1478, 1494, 1512, 1619, 1642, 1664, 3060, 3108, 3173, 3192, 3205, 3215, 3500, 3585
Zero-point energy: 360 kJ/mol
Entropy at 298.15 K (vibrations below 60 cm^-1 counted as 60): 374.2 J/(mol K)
Rotational constants (GHz): 1.918, 1.301, 0.822

17
NCc1ccccc1Cl
H -0.856 -1.805 2.306
Cl -1.482 -2.197 -0.397
H 0.334 -1.576 -2.380
H 1.117 2.003 2.199
C -0.218 0.206 -0.367
C -0.382 0.264 -1.866
C -0.667 -0.878 0.389
H -1.406 0.009 -2.135
C -0.489 -0.946 1.764
H -0.209 1.289 -2.192
C 0.158 0.095 2.419
H 0.299 0.048 3.489
C 0.616 1.189 1.695
H 1.472 -0.418 -2.374
C 0.425 1.236 0.319
N 0.511 -0.610 -2.624
H 0.776 2.090 -0.245